# Conformers, calculated (gas phase, atoms numbered as in the SMILES, hydrogens last, machine-learned potential, ±0.1 kcal/mol)

## CC(=O)Nc1nccc(-c2ccc(C)cc2)n1

{"conformer": "1", "shape": "C1-C2-N4-C5 2°; C2-N4-C5-N6 178°; C8-C9-C10-C11 160°", "relative_energy_kcal_per_mol": 0.00}
{"conformer": "2", "shape": "C1-C2-N4-C5 1°; C2-N4-C5-N6 0°; C8-C9-C10-C11 21°", "relative_energy_kcal_per_mol": 0.16}
{"conformer": "3", "shape": "C1-C2-N4-C5 -180°; C2-N4-C5-N6 -178°; C8-C9-C10-C11 -3°", "relative_energy_kcal_per_mol": 2.91}
{"conformer": "4", "shape": "C1-C2-N4-C5 178°; C2-N4-C5-N6 -13°; C8-C9-C10-C11 -20°", "relative_energy_kcal_per_mol": 4.40}

## CCO[C@@H]1SCCCS[C@@H]1O

{"conformer": "1", "shape": "C1-C2-O3-C4 180°; C2-O3-C4-S5 -75°; S9-C10-O11-H25 52°", "relative_energy_kcal_per_mol": 0.00}
{"conformer": "2", "shape": "C1-C2-O3-C4 -83°; C2-O3-C4-S5 -73°; S9-C10-O11-H25 -60°", "relative_energy_kcal_per_mol": 1.96}
{"conformer": "3", "shape": "C1-C2-O3-C4 69°; C2-O3-C4-S5 -93°; S9-C10-O11-H25 -57°", "relative_energy_kcal_per_mol": 2.63}
{"conformer": "4", "shape": "C1-C2-O3-C4 -179°; C2-O3-C4-S5 -66°; S9-C10-O11-H25 -178°", "relative_energy_kcal_per_mol": 3.55}
{"conformer": "5", "shape": "C1-C2-O3-C4 -175°; C2-O3-C4-S5 -70°; S9-C10-O11-H25 -81°; hydrogen bond O11-H···O3 2.12 Å", "relative_energy_kcal_per_mol": 3.72}

## CC(=O)COC(=O)OCc1ccccc1

{"conformer": "1", "shape": "C1-C2-C4-O5 -2°; C2-C4-O5-C6 -79°; C4-O5-C6-O7 -3°; O5-C6-O8-C9 -171°; C6-O8-C9-C10 75°", "relative_energy_kcal_per_mol": 0.00}
{"conformer": "2", "shape": "C1-C2-C4-O5 8°; C2-C4-O5-C6 77°; C4-O5-C6-O7 -2°; O5-C6-O8-C9 -177°; C6-O8-C9-C10 84°", "relative_energy_kcal_per_mol": 0.70}
{"conformer": "3", "shape": "C1-C2-C4-O5 -176°; C2-C4-O5-C6 72°; C4-O5-C6-O7 8°; O5-C6-O8-C9 -177°; C6-O8-C9-C10 86°", "relative_energy_kcal_per_mol": 0.73}
{"conformer": "4", "shape": "C1-C2-C4-O5 174°; C2-C4-O5-C6 -71°; C4-O5-C6-O7 -7°; O5-C6-O8-C9 -177°; C6-O8-C9-C10 82°", "relative_energy_kcal_per_mol": 0.99}
{"conformer": "5", "shape": "C1-C2-C4-O5 -175°; C2-C4-O5-C6 72°; C4-O5-C6-O7 7°; O5-C6-O8-C9 179°; C6-O8-C9-C10 -178°", "relative_energy_kcal_per_mol": 1.41}

## CN(/C=C/[N+](=O)[O-])CC1CC1

{"conformer": "1", "shape": "C1-N2-C3-C4 -5°; C3-C4-N5-O6 -180°; C1-N2-C8-C9 -68°; N2-C8-C9-C10 -150°", "relative_energy_kcal_per_mol": 0.00}
{"conformer": "2", "shape": "C1-N2-C3-C4 5°; C3-C4-N5-O6 -1°; C1-N2-C8-C9 71°; N2-C8-C9-C10 -156°", "relative_energy_kcal_per_mol": 0.04}
{"conformer": "3", "shape": "C1-N2-C3-C4 -4°; C3-C4-N5-O6 -179°; C1-N2-C8-C9 -69°; N2-C8-C9-C10 88°", "relative_energy_kcal_per_mol": 0.05}
{"conformer": "4", "shape": "C1-N2-C3-C4 -165°; C3-C4-N5-O6 -179°; C1-N2-C8-C9 80°; N2-C8-C9-C10 -158°", "relative_energy_kcal_per_mol": 0.60}